**Conformers, computed (gas phase, atoms numbered as in the SMILES, hydrogens last, ±0.4 kJ/mol)**

**C#CCCC(=O)C[C@H](O)c1ccc(C#N)cc1**

conformer: shape, ΔE (kJ/mol)
1: C2-C3-C4-C5 178°; C3-C4-C5-O6 3°; C4-C5-C7-C8 -174°; C5-C7-C8-O9 -62°; C7-C8-O9-H26 64°; hydrogen bond O9-H···O6 2.08 Å, 0.00
2: C2-C3-C4-C5 -64°; C3-C4-C5-O6 -69°; C4-C5-C7-C8 -171°; C5-C7-C8-O9 -62°; C7-C8-O9-H26 63°; hydrogen bond O9-H···O6 2.06 Å, 0.54
3: C2-C3-C4-C5 68°; C3-C4-C5-O6 24°; C4-C5-C7-C8 -170°; C5-C7-C8-O9 -62°; C7-C8-O9-H26 61°; hydrogen bond O9-H···O6 2.05 Å, 1.29
4: C2-C3-C4-C5 65°; C3-C4-C5-O6 44°; C4-C5-C7-C8 157°; C5-C7-C8-O9 60°; C7-C8-O9-H26 -49°; hydrogen bond O9-H···O6 1.96 Å, 5.15

**C#CCCC(=O)C[C@H](O)c1ccc(OC)cc1**

1: C2-C3-C4-C5 179°; C3-C4-C5-O6 0°; C4-C5-C7-C8 -175°; C5-C7-C8-O9 -61°; C7-C8-O9-H26 63°; hydrogen bond O9-H···O6 2.09 Å, 0.00
2: C2-C3-C4-C5 70°; C3-C4-C5-O6 23°; C4-C5-C7-C8 -166°; C5-C7-C8-O9 -62°; C7-C8-O9-H26 59°; hydrogen bond O9-H···O6 2.05 Å, 1.03
3: C2-C3-C4-C5 -71°; C3-C4-C5-O6 -21°; C4-C5-C7-C8 179°; C5-C7-C8-O9 -60°; C7-C8-O9-H26 64°; hydrogen bond O9-H···O6 2.09 Å, 1.63
4: C2-C3-C4-C5 -64°; C3-C4-C5-O6 -70°; C4-C5-C7-C8 -171°; C5-C7-C8-O9 -62°; C7-C8-O9-H26 62°; hydrogen bond O9-H···O6 2.07 Å, 1.89
5: C2-C3-C4-C5 -59°; C3-C4-C5-O6 -62°; C4-C5-C7-C8 -163°; C5-C7-C8-O9 -163°; C7-C8-O9-H26 -175°, 4.70